**Computed bond lengths and angles (gas phase, atoms numbered as in the SMILES, hydrogens last)**

Fc1ccc(CCc2ccc(Cl)cc2)cc1:

bond: length (Å)
F1-C2: 1.344
C2:C3: 1.382
C3:C4: 1.391
C4:C5: 1.394
C5-C6: 1.503
C6-C7: 1.540
C7-C8: 1.503
C8:C9: 1.395
C9:C10: 1.389
C10:C11: 1.388
C11-Cl12: 1.732
C11:C13: 1.388
C13:C14: 1.390
C5:C15: 1.395
C15:C16: 1.390
C16:C2: 1.383
C14:C8: 1.394

angle: value (degrees)
F1-C2-C3: 119.0
F1-C2-C16: 118.8
C3-C2-C16: 122.2
C2-C3-C4: 118.4
C3-C4-C5: 121.2
C4-C5-C6: 121.1
C4-C5-C15: 118.4
C6-C5-C15: 120.4
C5-C6-C7: 112.3
C6-C7-C8: 112.2
C7-C8-C9: 120.4
C7-C8-C14: 121.2
C9-C8-C14: 118.4
C8-C9-C10: 121.3

CC(C)(C)c1ccccc1O[C@H]1CS[C@]2(NN)OC[C@H](NO)[C@H]12:

bond: length (Å)
C1-C2: 1.535
C2-C3: 1.530
C2-C4: 1.536
C2-C5: 1.532
C5:C6: 1.394
C6:C7: 1.393
C7:C8: 1.383
C8:C9: 1.392
C9:C10: 1.393
C10-O11: 1.369
O11-C12: 1.425
C12-C13: 1.520
C13-S14: 1.809
S14-C15: 1.871
C15-N16: 1.429
N16-N17: 1.424
C15-O18: 1.404
O18-C19: 1.413
C19-C20: 1.528
C20-N21: 1.450
N21-O22: 1.440
C20-C23: 1.552
C10:C5: 1.413
C23-C12: 1.524
C23-C15: 1.544

angle: value (degrees)
C1-C2-C3: 107.3
C1-C2-C4: 109.6
C1-C2-C5: 110.0
C3-C2-C4: 107.1
C3-C2-C5: 111.4
C4-C2-C5: 111.3
C2-C5-C6: 121.3
C2-C5-C10: 122.2
C6-C5-C10: 116.5
C5-C6-C7: 122.7
C6-C7-C8: 119.4
C7-C8-C9: 119.9
C8-C9-C10: 120.1
C9-C10-O11: 122.3